**Reaction thermochemistry (computed, isolated molecules, 298.15 K, from a machine-learned potential, ±2 kJ/mol)**

reaction: type | ΔH (kJ/mol) | ΔG (kJ/mol)
OC1OC1F + water, O → OC(O)C(O)F: opening of the epoxide with water | -122.2 | -77.0
OC1OC1F + chlorine, ClCl → OC1OC1(F)Cl + hydrogen chloride, Cl: chlorination of a saturated carbon | -120.6 | -118.3
OC1OC1Oc1ccccc1 + nitric acid, O[N+](=O)[O-] → O=[N+]([O-])c1cccc(OC2OC2O)c1 + water, O: nitration of the aromatic ring with nitric acid | -123.5 | -117.1
OC1OC1Oc1ccccc1 → O=C1OC1Oc1ccccc1 + hydrogen, [H][H]: loss of hydrogen from the alcohol | 79.3 | 41.5
OC1OC1[SiH3] + chlorine, ClCl → OC1OC1([SiH3])Cl + hydrogen chloride, Cl: chlorination of a saturated carbon | -137.2 | -133.9